Computed acidities of CS(=O)(=O)c1cccnc1-c1ccccc1 (isolated molecules, 298.15 K, machine-learned potential, ±0.6 kcal/mol)

{"ion_formed": "[CH2-]S(=O)(=O)c1cccnc1-c1ccccc1", "atom": "C", "deprotonation_enthalpy_kcal_per_mol": 358.2}